## Geometry (computed, isolated molecules, Å, at the energy minimum)

### CC[C@@]1(O)[C@](C)(B(O)O)CC[C@@H]2NC[C@@H](OC)CC[C@@]21B(O)O, C14H29B2NO6

Rotational constants (GHz): 0.364, 0.228, 0.186

52
CC[C@@]1(O)[C@](C)(B(O)O)CC[C@@H]2NC[C@@H](OC)CC[C@@]21B(O)O C14H29B2NO6
H -1.43 0.54 2.66
B 0.53 -0.57 -2.46
C 1.70 -2.62 -1.81
H 2.82 0.94 1.09
B 1.18 0.69 2.03
C 3.39 -2.23 1.03
H -3.95 4.77 -0.46
H -1.88 -0.52 -0.80
O 2.45 1.15 1.96
O 0.55 0.74 3.25
H 1.85 -3.44 -1.11
C -2.82 0.95 1.22
H 1.34 -2.84 0.92
H -3.56 3.44 -1.58
H -3.35 1.49 2.01
C -0.88 -0.66 1.11
H 1.05 1.85 -0.38
N -1.87 0.07 1.88
C -1.53 -1.30 -0.11
H 3.61 -3.03 1.74
O -0.59 -0.54 -3.24
H 1.15 1.10 3.92
O 1.57 0.23 -2.88
H -2.26 4.45 -0.91
C 0.76 -1.54 -1.22
H -2.41 -1.85 0.22
C -0.85 2.39 0.46
H -0.66 2.55 1.52
C -0.55 -2.23 -0.81
C 0.11 1.35 -0.14
H -0.56 -1.48 1.76
H 2.68 -2.21 -2.07
C 1.90 -1.92 1.05
C -2.31 2.02 0.25
H -0.32 1.06 -1.11
H -0.32 -3.07 -0.15
H 3.73 -2.55 0.04
H -1.29 -1.11 -2.92
H 1.35 0.74 -3.66
H -3.58 0.35 0.71
O -3.18 3.13 0.43
C 1.41 -0.86 0.02
H -2.42 1.67 -0.79
H 1.27 -3.05 -2.72
O 2.59 -0.13 -0.38
H -1.01 -2.69 -1.69
C -3.23 3.99 -0.69
H 3.98 -1.36 1.31
H 1.65 -1.59 2.06
H 2.43 0.26 -1.25
H -0.67 3.35 -0.04
C 0.41 0.13 0.74

### CC[C@@]1(O)C[C@@H](NN)NC[C@@]1(S)Cl, C7H16ClN3OS

Rotational constants (GHz): 0.836, 0.480, 0.400

29
CC[C@@]1(O)C[C@@H](NN)NC[C@@]1(S)Cl C7H16ClN3OS
H -2.31 -1.66 1.12
C 1.57 -0.93 0.90
H 1.19 1.35 -2.57
N -1.90 -1.42 3.08
H -0.52 0.46 1.94
C -0.82 2.09 -2.42
H 1.64 1.96 -0.22
C -0.76 -0.39 1.29
C 1.48 -0.51 -0.57
H -1.65 0.89 -0.16
C 0.38 0.58 -0.75
C 0.22 1.00 -2.21
S 3.08 0.17 -1.13
H -1.31 -0.74 -0.75
H -0.65 2.93 -1.75
O 0.75 1.70 0.04
N 0.28 -1.42 1.35
H -1.83 1.72 -2.25
H 3.81 -0.40 -0.16
H -2.77 -1.24 3.56
H 0.37 -1.71 2.32
H -0.03 0.12 -2.81
C -0.93 0.08 -0.14
H -1.76 -2.42 3.07
H 1.91 -0.05 1.45
Cl 1.08 -1.96 -1.55
H -0.78 2.45 -3.45
N -2.03 -0.91 1.75
H 2.30 -1.72 0.99

### CC[C@@]1(O)C[C@@H](NN)NC[C@]1(S)Cl, C7H16ClN3OS

Rotational constants (GHz): 0.814, 0.504, 0.424

29
CC[C@@]1(O)C[C@@H](NN)NC[C@]1(S)Cl C7H16ClN3OS
C 0.69 0.20 -0.47
C -0.43 0.86 0.34
N -0.59 -1.92 -0.66
N 2.09 -2.27 -1.29
Cl -2.78 0.48 1.73
H -2.04 1.83 -0.16
H 1.10 3.81 1.39
H -2.26 -2.10 0.58
C -1.70 -1.33 0.05
C 0.17 -0.90 -1.39
H 0.78 1.41 2.03
C 0.11 1.90 1.32
H 1.44 -0.22 0.20
O -1.28 1.47 -0.63
H 1.17 0.97 -1.07
S -0.29 -0.97 2.41
H 1.77 2.72 0.18
H -0.51 -0.45 -2.12
H 0.05 -2.34 0.02
H -0.73 2.29 1.90
C -1.26 -0.25 1.06
H -2.37 -0.85 -0.66
H -1.18 -1.92 2.70
N 1.26 -1.47 -2.15
H 3.04 -2.21 -1.65
H 0.86 -2.05 -2.87
H 1.81 -3.24 -1.33
C 0.84 3.05 0.65
H 0.22 3.52 -0.11

### CC[C@@]1(O)C[C@H](NN)NC[C@@]1(S)Cl, C7H16ClN3OS

Rotational constants (GHz): 0.774, 0.560, 0.473

29
CC[C@@]1(O)C[C@H](NN)NC[C@@]1(S)Cl C7H16ClN3OS
O 0.07 -0.31 -1.50
C 0.80 0.44 0.71
H -0.20 2.79 -0.37
H 0.39 -1.13 -1.09
N 1.38 -1.93 1.21
H 1.68 -3.04 -0.41
C -1.74 -0.93 0.69
H -0.64 2.12 -1.93
H -1.57 -1.67 -0.09
H 2.21 2.28 -0.80
H 1.54 3.19 -2.14
H -1.20 -0.64 2.61
C -0.15 0.65 -0.48
C 0.56 -0.79 1.61
N 0.91 -2.51 -0.01
H 0.15 -3.16 0.18
S -2.85 0.59 -1.31
C -1.62 0.44 0.02
H -2.13 -0.13 -2.18
Cl -2.07 1.68 1.24
H 0.72 1.32 1.34
H 1.77 1.45 -2.29
N -0.85 -1.15 1.81
H 0.95 -0.54 2.60
H 1.31 -2.61 1.95
C 0.06 2.02 -1.10
C 1.48 2.24 -1.61
H 1.81 0.39 0.33
H -2.77 -1.06 1.03

### CC[C@@]1(O)CC[C@@H]2CC[C@H](CO)[C@]2(/N=C/c2nnns2)[C@@H]1NN, C14H24N6O2S

Rotational constants (GHz): 0.390, 0.163, 0.148

47
CC[C@@]1(O)CC[C@@H]2CC[C@H](CO)[C@]2(/N=C/c2nnns2)[C@@H]1NN C14H24N6O2S
H -2.93 -0.21 0.38
H 2.62 -2.19 -0.99
H -0.87 3.41 -1.56
H 0.85 -1.93 2.23
C -0.19 -1.63 2.16
C -0.45 0.88 -0.24
S -2.67 -1.64 3.47
H -0.48 4.90 0.42
H -0.46 1.32 0.77
H -1.65 -0.13 -2.27
H 0.84 -1.06 -2.73
N -0.72 -0.99 1.20
H 2.36 -2.72 0.66
C 1.90 -2.18 -0.17
O 0.61 1.54 -2.41
C -0.35 -1.69 -1.02
C 1.57 -0.71 0.19
H 0.57 3.70 1.14
H -0.11 0.97 -2.73
H 1.91 1.98 0.60
O -1.10 -0.45 -3.02
N -1.55 -2.93 5.23
C -0.18 -1.40 -2.51
C 1.90 1.69 -0.45
C -1.03 -2.02 3.29
C 0.01 3.29 -0.92
H -2.63 1.24 1.02
N -1.81 0.92 -0.79
H 2.54 2.39 -0.99
H -1.96 1.83 -1.22
H 0.73 -3.55 -1.42
N -0.57 -2.71 4.31
H 3.44 0.19 -0.31
H 1.80 -0.50 1.23
C -0.28 3.84 0.47
H -1.39 -1.96 -0.87
C 0.58 -2.84 -0.61
C 0.04 -0.58 -0.00
H 2.36 0.02 -1.69
H 0.79 3.88 -1.40
C 0.49 1.83 -1.03
N -2.70 -2.45 4.94
H -0.34 -2.35 -3.04
H 0.14 -3.40 0.22
H -1.15 3.37 0.92
N -2.88 0.78 0.15
C 2.40 0.27 -0.63